## Bond lengths and angles (computed, gas phase, atoms numbered as in the SMILES, hydrogens last)

### N[C@H](c1nnn[nH]1)C(F)(F)F

bond: length (Å)
N1-C2: 1.455
C2-C3: 1.489
C3:N4: 1.311
N4:N5: 1.361
N5:N6: 1.289
N6:N7: 1.341
C2-C8: 1.523
C8-F9: 1.329
C8-F10: 1.335
C8-F11: 1.337
N7:C3: 1.340

angle: value (degrees)
N1-C2-C3: 109.3
N1-C2-C8: 108.2
C3-C2-C8: 110.6
C2-C3-N4: 126.5
C2-C3-N7: 125.0
N4-C3-N7: 108.5
C3-N4-N5: 105.7
N4-N5-N6: 111.0
N5-N6-N7: 106.2
N6-N7-C3: 108.7
C2-C8-F9: 111.0
C2-C8-F10: 112.2
C2-C8-F11: 110.0
F9-C8-F10: 107.9

### N[C@H](c1oc2c(c1S)C[C@@H](Cl)N2)[N+](=O)[O-]

bond: length (Å)
N1-C2: 1.409
C2-C3: 1.473
C3:O4: 1.390
O4:C5: 1.337
C5:C6: 1.343
C6:C7: 1.433
C7-S8: 1.751
C6-C9: 1.497
C9-C10: 1.553
C10-Cl11: 1.813
C10-N12: 1.458
C2-N13: 1.576
N13=O14: 1.217
N13-O15: 1.218
C7:C3: 1.366
N12-C5: 1.390

angle: value (degrees)
N1-C2-C3: 113.1
N1-C2-N13: 112.9
C3-C2-N13: 107.1
C2-C3-O4: 116.3
C2-C3-C7: 132.3
O4-C3-C7: 111.1
C3-O4-C5: 103.8
O4-C5-C6: 114.5
O4-C5-N12: 129.2
C6-C5-N12: 115.9
C5-C6-C7: 104.9
C5-C6-C9: 107.6
C7-C6-C9: 146.9
C6-C7-S8: 130.0

### NC1(B(O)O)CCC1

bond: length (Å)
N1-C2: 1.450
C2-B3: 1.582
B3-O4: 1.362
B3-O5: 1.365
C2-C6: 1.547
C6-C7: 1.544
C7-C8: 1.542
C8-C2: 1.572

angle: value (degrees)
N1-C2-B3: 109.3
N1-C2-C6: 115.0
N1-C2-C8: 119.9
B3-C2-C6: 114.7
B3-C2-C8: 109.6
C6-C2-C8: 87.0
C2-B3-O4: 117.3
C2-B3-O5: 124.8
O4-B3-O5: 117.8
C2-C6-C7: 89.4
C6-C7-C8: 88.2
C7-C8-C2: 88.6

### N[C@]1(B(O)O)CCC[C@@H](CO)C1

bond: length (Å)
N1-C2: 1.484
C2-B3: 1.590
B3-O4: 1.358
B3-O5: 1.363
C2-C6: 1.539
C6-C7: 1.527
C7-C8: 1.524
C8-C9: 1.525
C9-C10: 1.514
C10-O11: 1.423
C9-C12: 1.526
C12-C2: 1.536

angle: value (degrees)
N1-C2-B3: 106.5
N1-C2-C6: 108.3
N1-C2-C12: 113.0
B3-C2-C6: 107.4
B3-C2-C12: 112.0
C6-C2-C12: 109.4
C2-B3-O4: 119.7
C2-B3-O5: 119.9
O4-B3-O5: 120.4
C2-C6-C7: 113.1
C6-C7-C8: 111.2
C7-C8-C9: 111.0
C8-C9-C10: 110.8
C8-C9-C12: 110.1